Bonds broken and formed (computed, gas phase, 298.15 K, bond dissociation enthalpies in kcal/mol, machine-learned potential, ±0.5 kcal/mol)

CC(=O)NCC(=O)c1cccc(C(F)(F)F)c1 + [H][H] (hydrogen) → C (methane) + O=CNCC(=O)c1cccc(C(F)(F)F)c1
Broken: C-C in CC(=O)NCC(=O)c1cccc(C(F)(F)F)c1 89.4, H-H in [H][H] (hydrogen) 104.1
Formed: C-H in C (methane) 104.7, C-H in O=CNCC(=O)c1cccc(C(F)(F)F)c1 95.0
ΔH = 193.5 - 199.7 = -6.2 kcal/mol

Oc1cnco1 + C (methane) → Cc1cnco1 + O (water)
Broken: C-O in Oc1cnco1 118.0, C-H in C (methane) 104.7
Formed: C-C in Cc1cnco1 114.8, O-H in O (water) 118.6
ΔH = 222.7 - 233.4 = -10.7 kcal/mol

ClC(Br)Cc1ccccc1 + [H][H] (hydrogen) → ClCBr + Cc1ccccc1 (toluene)
Broken: C-C in ClC(Br)Cc1ccccc1 76.3, H-H in [H][H] (hydrogen) 104.1
Formed: C-H in ClCBr 96.6, C-H in Cc1ccccc1 (toluene) 89.5
ΔH = 180.4 - 186.1 = -5.7 kcal/mol